## Computed enthalpies of isomers of C10H11NO2 (isolated molecules, 298.15 K, ±0.2 kcal/mol)

isomer,enthalpy above the lowest of these (kcal/mol)
O=C/C(CCc1ccccc1)=N/O,0.0
O=C/C(CCc1ccccc1)=N\O,4.0